# Enthalpies of isomers of C12H16N2S, computed (isolated molecules, 298.15 K, ±3 kJ/mol)

isomer: enthalpy above the lowest of these (kJ/mol)
CC(C)C(C)(C)c1ccc2snnc2c1: 0
CN(c1ccc2c(c1)CSCC2)[C@H]1CN1: 89
c1cnnc(C[C@H]2C[C@H]3C[C@H]3CCS2)c1: 141
CS[C@H]1CCCC[C@@H]1C#Cc1cc[nH]n1: 144